Bond strengths (calculated, isolated molecules, 298.15 K, some bonds left out, ±0.5 kcal/mol)

**CSCC(=O)CN(C)C**

bond: radicals formed; bond dissociation enthalpy (kcal/mol)
C-S: methyl radical ([CH3]) + CN(C)CC(=O)C[S]; 72.1
C-S: C[S] + [CH2]C(=O)CN(C)C; 67.4
C-C: [CH2]SC + CN(C)C[C]=O; 75.5
C-C: CSC[C]=O + [CH2]N(C)C; 76.0
C-N: [CH2]C(=O)CSC + C[N]C; 73.2
C-N: C[N]CC(=O)CSC + methyl radical ([CH3]); 79.8
C-H: [CH2]SCC(=O)CN(C)C + hydrogen atom ([H]); 94.2
C-H: CS[CH]C(=O)CN(C)C + hydrogen atom ([H]); 86.1
C-H: CSCC(=O)[CH]N(C)C + hydrogen atom ([H]); 78.0
C-H: [CH2]N(C)CC(=O)CSC + hydrogen atom ([H]); 93.0

**C=CNC(C=C)CC(=O)O**

C-N: vinyl radical ([CH]=C) + C=CC([NH])CC(=O)O; 100.4
C-N: C=C[NH] + C=C[CH]CC(=O)O; 57.9
C-C: C=CN[CH]CC(=O)O + vinyl radical ([CH]=C); 90.8
C-C: C=C[CH]NC=C + [CH2]C(=O)O; 64.3
C-C: [CH2]C(C=C)NC=C + O=[C]O; 94.1
C-O: C=CNC(C=C)C[C]=O + hydroxyl radical ([OH]); 110.0
C-H: [CH]=CNC(C=C)CC(=O)O + hydrogen atom ([H]); 113.4
C-H: C=[C]NC(C=C)CC(=O)O + hydrogen atom ([H]); 106.7
N-H: C=C[N]C(C=C)CC(=O)O + hydrogen atom ([H]); 85.2
C-H: C=CN[C](C=C)CC(=O)O + hydrogen atom ([H]); 80.2
C-H: C=[C]C(CC(=O)O)NC=C + hydrogen atom ([H]); 107.8
C-H: [CH]=CC(CC(=O)O)NC=C + hydrogen atom ([H]); 110.9
C-H: C=CNC([CH]C(=O)O)C=C + hydrogen atom ([H]); 96.2
O-H: C=CNC(C=C)CC([O])=O + hydrogen atom ([H]); 110.4

**CC(=O)OOCc1ccc(Cl)cc1**

C-O: acetyl radical (C[C]=O) + [O]OCc1ccc(Cl)cc1; 78.8
O-O: CC([O])=O + [O]Cc1ccc(Cl)cc1; 36.9
C-O: CC(=O)O[O] + [CH2]c1ccc(Cl)cc1; 63.4
C-Cl: CC(=O)OOCc1cc[c]cc1 + chlorine atom ([Cl]); 97.0
C-H: [CH2]C(=O)OOCc1ccc(Cl)cc1 + hydrogen atom ([H]); 99.1
C-H: CC(=O)OOCc1[c]cc(Cl)cc1 + hydrogen atom ([H]); 113.0
C-H: CC(=O)OOCc1c[c]c(Cl)cc1 + hydrogen atom ([H]); 114.5

**OCCc1ccc2cnnc(C(F)(F)F)c2n1**

C-O: hydroxyl radical ([OH]) + [CH2]Cc1ccc2cnnc(C(F)(F)F)c2n1; 97.5
C-C: [CH2]O + [CH2]c1ccc2cnnc(C(F)(F)F)c2n1; 78.9
C-C: [CH2]CO + FC(F)(F)c1nncc2cc[c]nc12; 103.7
C-C: OCCc1ccc2cnn[c]c2n1 + F[C](F)F; 101.9
C-F: OCCc1ccc2cnnc([C](F)F)c2n1 + fluorine atom ([F]); 117.1
O-H: [O]CCc1ccc2cnnc(C(F)(F)F)c2n1 + hydrogen atom ([H]); 107.5
C-H: O[CH]Cc1ccc2cnnc(C(F)(F)F)c2n1 + hydrogen atom ([H]); 94.6
C-H: OC[CH]c1ccc2cnnc(C(F)(F)F)c2n1 + hydrogen atom ([H]); 89.8
C-H: OCCc1[c]cc2cnnc(C(F)(F)F)c2n1 + hydrogen atom ([H]); 113.5
C-H: OCCc1c[c]c2cnnc(C(F)(F)F)c2n1 + hydrogen atom ([H]); 113.3
C-H: OCCc1ccc2[c]nnc(C(F)(F)F)c2n1 + hydrogen atom ([H]); 107.9

**CC(=O)C1CCN(C2CC2)C(=O)C1**

C-C: methyl radical ([CH3]) + O=[C]C1CCN(C2CC2)C(=O)C1; 84.9
C-C: acetyl radical (C[C]=O) + O=C1C[CH]CCN1C1CC1; 81.9
C-N: CC(=O)C1CC[N]C(=O)C1 + [CH]1CC1; 101.0
C-H: [CH2]C(=O)C1CCN(C2CC2)C(=O)C1 + hydrogen atom ([H]); 96.0
C-H: CC(=O)[C]1CCN(C2CC2)C(=O)C1 + hydrogen atom ([H]); 88.6
C-H: CC(=O)C1[CH]CN(C2CC2)C(=O)C1 + hydrogen atom ([H]); 100.5
C-H: CC(=O)C1C[CH]N(C2CC2)C(=O)C1 + hydrogen atom ([H]); 91.3
C-H: CC(=O)C1CCN([C]2CC2)C(=O)C1 + hydrogen atom ([H]); 102.0
C-H: CC(=O)C1CCN(C2[CH]C2)C(=O)C1 + hydrogen atom ([H]); 109.4
C-H: CC(=O)C1[CH]C(=O)N(C2CC2)CC1 + hydrogen atom ([H]); 93.4

**O=C1C(O)CCC1C1CO1**

C-O: O=C1[CH]CCC1C1CO1 + hydroxyl radical ([OH]); 87.1
C-C: O=C1[CH]CCC1O + [CH]1CO1; 87.5
C-H: O=C1[C](O)CCC1C1CO1 + hydrogen atom ([H]); 79.0
O-H: [O]C1CCC(C2CO2)C1=O + hydrogen atom ([H]); 105.9
C-H: O=C1C(O)[CH]CC1C1CO1 + hydrogen atom ([H]); 100.7
C-H: O=C1C(O)C[CH]C1C1CO1 + hydrogen atom ([H]); 99.4
C-H: O=C1[C](C2CO2)CCC1O + hydrogen atom ([H]); 87.0
C-H: O=C1C(O)CCC1[C]1CO1 + hydrogen atom ([H]); 102.2
C-H: O=C1C(O)CCC1C1[CH]O1 + hydrogen atom ([H]); 104.1

**COC(=O)N1CCC(O)CC1=O**

C-O: methyl radical ([CH3]) + [O]C(=O)N1CCC(O)CC1=O; 82.6
C-O: methoxy radical (C[O]) + O=[C]N1CCC(O)CC1=O; 95.9
C-N: CO[C]=O + O=C1CC(O)CC[N]1; 96.9
C-O: COC(=O)N1CC[CH]CC1=O + hydroxyl radical ([OH]); 94.3
C-H: [CH2]OC(=O)N1CCC(O)CC1=O + hydrogen atom ([H]); 99.6
C-H: COC(=O)N1[CH]CC(O)CC1=O + hydrogen atom ([H]); 95.2
C-H: COC(=O)N1C[CH]C(O)CC1=O + hydrogen atom ([H]); 100.7
C-H: COC(=O)N1CC[C](O)CC1=O + hydrogen atom ([H]); 95.0
O-H: COC(=O)N1CCC([O])CC1=O + hydrogen atom ([H]); 107.4
C-H: COC(=O)N1CCC(O)[CH]C1=O + hydrogen atom ([H]); 94.5

**CCOc1nnc(O)s1**

C-C: methyl radical ([CH3]) + [CH2]Oc1nnc(O)s1; 91.4
C-O: ethyl radical ([CH2]C) + [O]c1nnc(O)s1; 60.7
C-O: CC[O] + Oc1nn[c]s1; 105.4
C-O: CCOc1nn[c]s1 + hydroxyl radical ([OH]); 113.3
C-H: [CH2]COc1nnc(O)s1 + hydrogen atom ([H]); 103.1
C-H: C[CH]Oc1nnc(O)s1 + hydrogen atom ([H]); 98.6
O-H: CCOc1nnc([O])s1 + hydrogen atom ([H]); 79.6